**Proton affinities of O=C(O)c1ncc([N+](=O)[O-])cn1 (computed, gas phase, 298.15 K, ±2 kJ/mol)**

ion formed: atom | proton affinity (kJ/mol)
O=C(O)c1ncc([N+](=O)[O-])c[nH+]1: N | 839.1
O=[N+]([O-])c1cnc(C(O)=[OH+])nc1: O | 811.1
O=C([OH2+])c1ncc([N+](=O)[O-])cn1: O | 715.6